# Calculated bond dissociation enthalpy by substituent (gas phase, 298.15 K, from a machine-learned potential, ±0.5 kcal/mol)

substituent	molecule	product	bond dissociation enthalpy (kcal/mol)
formyl	N#CC(N)(C=O)Cc1ccc(N)cc1	N#CC([NH])(C=O)Cc1ccc(N)cc1 + [H]	102.5
methoxymethyl	COCC(N)(C#N)Cc1ccc(N)cc1	COCC([NH])(C#N)Cc1ccc(N)cc1 + [H]	103.3
H	N#CC(N)Cc1ccc(N)cc1	N#CC([NH])Cc1ccc(N)cc1 + [H]	103.4
carboxy	N#CC(N)(Cc1ccc(N)cc1)C(=O)O	N#CC([NH])(Cc1ccc(N)cc1)C(=O)O + [H]	103.7
propynyl	CC#CC(N)(C#N)Cc1ccc(N)cc1	CC#CC([NH])(C#N)Cc1ccc(N)cc1 + [H]	104.2
fluoro	N#CC(N)(F)Cc1ccc(N)cc1	N#CC([NH])(F)Cc1ccc(N)cc1 + [H]	106.6